## Acidities of NC=CCF (calculated, gas phase, 298.15 K, machine-learned potential, ±1.7 kJ/mol)

ion formed: atom | deprotonation enthalpy (kJ/mol)
[NH-]C=CCF: N | 1517